Relaxed molecules: calculated positions (bohr); atoms in the order of the SMILES, hydrogens last

# N#C/C(=C\F)C1CC1

Positions:
N1 -2.920 -0.261 5.498
C2 -2.376 0.135 3.417
C3 -1.646 0.530 0.839
C4 -2.485 2.558 -0.403
F5 -3.965 4.269 0.684
C6 0.033 -1.381 -0.350
C7 1.920 -0.624 -2.330
C8 2.808 -1.360 0.265
H9 -2.046 2.974 -2.350
H10 -0.816 -3.228 -0.556
H11 2.051 1.346 -2.836
H12 2.236 -1.928 -3.864
H13 3.473 0.134 1.483
H14 3.735 -3.160 0.501

Bonds of each atom but hydrogen, with their lengths:
N1: C2 2.187
C2: N1 2.187, C3 2.708
C3: C2 2.708, C4 2.522, C6 2.808
C4: C3 2.522, F5 2.510, H9 2.039
F5: C4 2.510
C6: C3 2.808, C7 2.838, C8 2.842, H10 2.043
C7: C6 2.838, C8 2.840, H11 2.038, H12 2.038
C8: C6 2.842, C7 2.840, H13 2.039, H14 2.038

C3=C4 Z: C2 and F5 on the same side

# CCCC(=O)CO

Positions:
C1 2.213 1.661 -3.139
C2 0.101 -0.291 -3.210
C3 -1.565 -0.188 -0.868
C4 -0.245 -1.030 1.508
O5 1.607 -2.384 1.505
C6 -1.336 -0.159 4.001
O7 -0.079 -1.260 6.047
H8 3.358 1.571 -4.845
H9 1.450 3.570 -2.992
H10 3.455 1.339 -1.530
H11 -1.082 0.019 -4.869
H12 0.899 -2.181 -3.372
H13 -3.204 -1.431 -1.080
H14 -2.326 1.710 -0.571
H15 -1.185 1.905 4.060
H16 -3.350 -0.623 4.044
H17 1.285 -2.226 5.310

Bonds of each atom but hydrogen, with their lengths:
C1: C2 2.877, H8 2.057, H9 2.061, H10 2.058
C2: C1 2.877, C3 2.876, H11 2.061, H12 2.058
C3: C2 2.876, C4 2.845, H13 2.068, H14 2.066
C4: C3 2.845, O5 2.294, C6 2.857
O5: C4 2.294
C6: C4 2.857, O7 2.642, H15 2.070, H16 2.067
O7: C6 2.642, H17 1.827

# C=CO[C@@H](/C=C/C)[Si](C)(C)C

Positions:
C1 5.648 -2.025 2.045
C2 4.898 0.368 1.816
O3 2.730 1.260 0.775
C4 1.083 -0.539 -0.402
C5 -0.490 -1.994 1.442
C6 -0.808 -1.413 3.871
C7 -2.452 -2.863 5.652
Si8 -0.952 1.394 -2.658
C9 1.171 2.917 -5.020
C10 -2.671 3.820 -0.778
C11 -3.206 -0.805 -4.253
H12 7.462 -2.384 2.899
H13 4.513 -3.612 1.461
H14 6.044 1.924 2.481
H15 2.229 -1.858 -1.522
H16 -1.487 -3.606 0.650
H17 0.208 0.196 4.633
H18 -3.872 -1.641 6.509
H19 -3.422 -4.401 4.687
H20 -1.342 -3.666 7.193
H21 0.090 4.066 -6.348
H22 2.536 4.140 -4.082
H23 2.219 1.513 -6.109
H24 -3.905 2.938 0.617
H25 -3.830 5.012 -1.999
H26 -1.340 5.031 0.223
H27 -4.340 0.209 -5.646
H28 -4.500 -1.666 -2.900
H29 -2.213 -2.318 -5.241

Bonds of each atom but hydrogen, with their lengths:
C1: C2 2.518, H12 2.037, H13 2.037
C2: C1 2.518, O3 2.565, H14 2.044
O3: C2 2.565, C4 2.708
C4: O3 2.708, C5 2.827, Si8 3.601, H15 2.075
C5: C4 2.827, C6 2.518, H16 2.054
C6: C5 2.518, C7 2.824, H17 2.050
C7: C6 2.824, H18 2.060, H19 2.059, H20 2.062
Si8: C4 3.601, C9 3.522, C10 3.518, C11 3.530
C9: Si8 3.522, H21 2.062, H22 2.059, H23 2.063
C10: Si8 3.518, H24 2.061, H25 2.063, H26 2.059
C11: Si8 3.530, H27 2.063, H28 2.061, H29 2.062

C4 [C@@H]: H15, C5, Si8 clockwise seen from O3
C5=C6 E: C4 and C7 on opposite sides

# CS(=O)(=O)[C@@H]1CNC1=O

Positions:
C1 -0.556 -0.068 -4.264
S2 -0.421 -1.923 -1.507
O3 -2.931 -2.210 -0.527
O4 1.104 -4.112 -1.975
C5 1.245 0.064 0.627
C6 0.858 -0.695 3.421
N7 -0.364 1.768 3.775
C8 -0.202 2.508 1.319
O9 -0.920 4.321 0.159
H10 -1.712 -1.126 -5.596
H11 -1.424 1.736 -3.795
H12 1.345 0.177 -4.996
H13 3.180 0.305 -0.017
H14 -0.405 -2.296 3.682
H15 2.595 -0.930 4.487
H16 -1.390 2.479 5.207

Bonds of each atom but hydrogen, with their lengths:
C1: S2 3.326, H10 2.057, H11 2.056, H12 2.052
S2: C1 3.326, O3 2.710, O4 2.709, C5 3.358
O3: S2 2.710
O4: S2 2.709
C5: S2 3.358, C6 2.921, C8 2.923, H13 2.054
C6: C5 2.921, N7 2.772, H14 2.056, H15 2.052
N7: C6 2.772, C8 2.570, H16 1.900
C8: C5 2.923, N7 2.570, O9 2.269
O9: C8 2.269

# CN(/C=C\C(=O)O)C[Si](C)(C)C

Positions:
C1 0.909 4.845 0.898
N2 0.544 2.885 -0.974
C3 -1.073 3.282 -2.881
C4 -2.040 1.775 -4.748
C5 -2.075 -0.939 -5.002
O6 -1.447 -2.557 -3.487
O7 -3.072 -1.627 -7.268
C8 1.990 0.574 -0.575
Si9 0.753 -1.570 2.043
C10 -2.736 -1.197 2.348
C11 1.691 -4.883 1.313
C12 2.292 -0.599 5.086
H13 2.924 5.113 1.241
H14 0.100 6.610 0.230
H15 0.011 4.351 2.691
H16 -1.673 5.240 -2.974
H17 -3.093 2.765 -6.184
H18 -3.108 -3.448 -7.238
H19 3.932 1.147 -0.143
H20 2.033 -0.475 -2.336
H21 -3.257 0.773 2.676
H22 -3.682 -1.838 0.639
H23 -3.437 -2.296 3.946
H24 3.738 -5.049 1.131
H25 0.827 -5.494 -0.452
H26 1.094 -6.159 2.819
H27 1.802 1.329 5.630
H28 1.702 -1.842 6.622
H29 4.347 -0.713 4.951

Bonds of each atom but hydrogen, with their lengths:
C1: N2 2.735, H13 2.061, H14 2.053, H15 2.065
N2: C1 2.735, C3 2.532, C8 2.755
C3: N2 2.532, C4 2.587, H16 2.050
C4: C3 2.587, C5 2.726, H17 2.037
C5: C4 2.726, O6 2.304, O7 2.569
O6: C5 2.304
O7: C5 2.569, H18 1.822
C8: N2 2.755, Si9 3.603, H19 2.070, H20 2.050
Si9: C8 3.603, C10 3.522, C11 3.520, C12 3.546
C10: Si9 3.522, H21 2.064, H22 2.056, H23 2.062
C11: Si9 3.520, H24 2.062, H25 2.058, H26 2.062
C12: Si9 3.546, H27 2.062, H28 2.062, H29 2.063

C3=C4 Z: N2 and C5 on the same side

# CC(C)(C)C[C@@H](C#N)CC(=O)O

Positions:
C1 1.863 0.221 -4.128
C2 1.412 -1.404 -1.788
C3 3.697 -1.233 -0.032
C4 1.069 -4.154 -2.606
C5 -1.004 -0.627 -0.381
C6 -1.173 2.142 0.484
C7 -1.981 3.804 -1.581
N8 -2.695 5.116 -3.176
C9 -3.038 2.452 2.673
C10 -1.985 1.391 5.094
O11 0.177 0.782 5.441
O12 -3.774 1.240 6.892
H13 0.234 0.190 -5.390
H14 2.248 2.183 -3.642
H15 3.493 -0.493 -5.168
H16 3.413 -2.357 1.670
H17 5.379 -1.932 -0.999
H18 4.081 0.704 0.552
H19 0.725 -5.372 -0.979
H20 2.759 -4.837 -3.568
H21 -0.524 -4.342 -3.901
H22 -1.152 -1.811 1.303
H23 -2.649 -1.039 -1.561
H24 0.673 2.786 1.128
H25 -3.459 4.442 3.015
H26 -4.835 1.533 2.258
H27 -2.951 0.612 8.395

Bonds of each atom but hydrogen, with their lengths:
C1: C2 2.884, H13 2.061, H14 2.058, H15 2.061
C2: C1 2.884, C3 2.887, C4 2.890, C5 2.902
C3: C2 2.887, H16 2.059, H17 2.062, H18 2.059
C4: C2 2.890, H19 2.061, H20 2.061, H21 2.062
C5: C2 2.902, C6 2.906, H22 2.064, H23 2.066
C6: C5 2.906, C7 2.771, C9 2.892, H24 2.058
C7: C6 2.771, N8 2.185
N8: C7 2.185
C9: C6 2.892, C10 2.845, H25 2.063, H26 2.061
C10: C9 2.845, O11 2.273, O12 2.541
O11: C10 2.273
O12: C10 2.541, H27 1.825

C6 [C@@H]: H24, C7, C9 clockwise seen from C5